Relaxed molecules: calculated positions (Å); atoms in no particular order

atom,x (Å),y (Å),z (Å)
H1,-3.593,-0.564,-0.614
C2,-3.107,2.449,-2.370
C3,-1.714,0.405,-0.710
C4,-3.801,1.238,-1.794
O5,-4.989,1.047,-1.988
H6,0.603,-2.181,1.545
H7,4.950,-0.442,2.662
H8,-3.831,3.027,-2.936
S9,3.388,-2.247,2.328
C10,1.119,-1.320,1.137
H11,0.873,0.466,-0.059
H12,-2.288,2.148,-3.024
C13,4.992,-1.435,2.224
H14,-1.502,-1.394,0.481
H15,5.685,-2.047,2.797
H16,-2.689,3.067,-1.575
H17,-1.165,1.259,-1.093
C18,-3.027,0.280,-0.988
C19,-0.967,-0.538,0.084
H20,5.332,-1.384,1.194
H21,2.955,-0.288,0.974
C22,2.432,-1.148,1.378
C23,0.350,-0.395,0.346

SMILES: CS/C=C/C=C/C=C/C(C)=O

---

atom,x (Å),y (Å),z (Å)
H1,-3.013,-0.821,-2.090
C2,1.580,0.129,-0.570
C3,2.175,0.058,2.115
O4,2.819,0.712,-0.824
S5,1.842,-1.107,0.791
H6,2.928,0.764,1.773
H7,-3.174,0.829,-1.489
H8,-2.809,-1.717,0.252
H9,1.252,0.561,2.396
H10,-0.785,-1.006,-0.992
C11,0.569,1.160,-0.212
C12,-1.496,-0.250,-0.652
H13,3.465,-0.011,-0.749
C14,-0.755,0.988,-0.243
H15,-1.581,-1.086,1.355
H16,1.255,-0.506,-1.399
H17,-1.920,0.443,-2.669
H18,-2.976,-0.093,0.922
C19,-2.259,-0.822,0.543
O20,3.170,-1.681,0.416
H21,-1.380,1.822,0.061
C22,-2.455,0.068,-1.797
H23,2.553,-0.534,2.944
H24,0.990,2.103,0.116

SMILES: CC(C)/C=C\[C@@H](O)[S@](C)=O